A distorted molecule, calculated positions (bohr), displacements from the relaxed shape (bohr), forces (hartree/bohr, ±0.00018) and work on the way back, half of force times distance (hartree). Atoms in the order of the SMILES, hydrogens last

## CC(=O)/C=C\[C@H](C=O)C(C)=O

{"atoms": ["C", "C", "O", "C", "C", "C", "C", "O", "C", "C", "O", "H", "H", "H", "H", "H", "H", "H", "H", "H", "H"],
 "positions": [[-4.875, 1.808, 4.512], [-3.082, 1.387, 2.385], [-2.032, 3.137, 1.387], [-2.566, -1.214, 1.702], [-0.688, -2.018, 0.237], [1.202, -0.395, -1.172], [-0.048, 0.574, -3.515], [0.674, 0.26, -5.705], [3.629, -1.798, -1.868], [5.836, -0.156, -2.535], [3.698, -4.062, -1.825], [-6.817, 0.986, 4.035], [-4.33, 0.664, 6.198], [-5.013, 3.762, 5.009], [-3.742, -2.701, 2.618], [-0.416, -4.004, -0.143], [1.542, 1.331, -0.056], [-1.848, 1.677, -3.185], [5.248, 1.021, -4.076], [7.317, -1.345, -3.167], [6.355, 1.021, -0.987]],
 "displacements": [[0.027, 0.035, -0.058], [-0.024, -0.005, -0.055], [-0.002, -0.033, -0.012], [-0.001, 0.055, -0.009], [0.0, 0.022, 0.043], [0.033, -0.004, -0.011], [0.06, -0.052, 0.032], [-0.026, -0.057, -0.054], [0.039, -0.001, -0.018], [0.037, 0.016, 0.038], [0.005, 0.018, -0.028], [-0.079, -0.016, -0.004], [-0.058, -0.081, -0.044], [0.066, -0.01, 0.015], [0.027, -0.016, 0.049], [0.033, 0.039, 0.011], [-0.056, 0.049, -0.027], [0.021, 0.012, -0.007], [-0.008, -0.063, 0.034], [-0.06, 0.006, -0.022], [0.01, 0.024, -0.021]],
 "forces": [[-0.0308, -0.0346, 0.0133], [-0.0066, -0.0013, 0.017], [0.0125, 0.0239, -0.0155], [-0.0152, -0.0356, 0.0103], [0.0164, 0.002, -0.0168], [-0.0024, 0.0028, 0.0109], [-0.0199, 0.0129, -0.0448], [-0.0039, 0.0009, 0.0369], [-0.0056, 0.0143, 0.0117], [-0.0178, -0.0096, -0.0077], [0.0027, -0.0149, -0.0023], [0.0241, 0.0144, 0.0024], [0.001, 0.0095, -0.0114], [-0.0014, 0.0097, 0.0006], [0.0085, 0.0147, -0.0084], [-0.0018, -0.0031, 0.0036], [0.0037, -0.0051, -0.0026], [0.0154, -0.0095, 0.0008], [-0.0021, 0.0096, -0.0085], [0.0176, -0.0084, -0.0022], [0.0056, 0.0077, 0.0127]],
 "work": [[0.0014], [0.0004], [0.0003], [0.001], [0.0003], [0.0001], [0.0016], [0.001], [0.0002], [0.0006], [0.0001], [0.0011], [0.0002], [0.0001], [0.0002], [0.0001], [0.0002], [-0.0001], [0.0004], [0.0005], [0.0]]}

Sum of the work: 0.0097 hartree. Energy above the relaxed shape: 0.0098 hartree